Calculated geometry (gas phase, Å, at the energy minimum)

25
C9H10F3NO2
H -1.17 -1.01 0.03
C 1.98 0.20 -1.20
H -1.39 0.36 -2.06
H 2.15 1.26 -1.39
O 1.64 -0.25 2.42
C 1.09 0.10 1.21
C -0.31 0.57 1.21
H 2.81 -0.34 -1.67
C -0.58 0.52 -1.35
F -4.57 0.40 0.32
H -0.36 1.66 1.23
H 0.52 -1.30 -1.70
N 3.22 -0.50 0.88
C -1.10 0.08 0.01
F -3.32 -1.11 1.22
C -3.42 -0.25 0.20
H -0.80 0.21 2.12
C 0.66 -0.22 -1.84
C 2.05 -0.06 0.27
C 2.91 -0.59 2.13
O -2.43 0.64 0.17
H 0.74 -0.06 -2.92
H 3.53 -0.91 2.95
H -0.39 1.60 -1.32
F -3.49 -0.99 -0.92
SMILES: FC(F)(F)O[C@H]1CCCc2ncoc2C1